**Conformers, computed (isolated molecules, atoms numbered as in the SMILES, hydrogens last, machine-learned potential, ±0.1 kcal/mol)**

C=C[C@H](OC(=O)CCCl)C(=O)OC

conformer: shape, relative energy (kcal/mol)
- 1: C1-C2-C3-O4 -129°; C2-C3-O4-C5 177°; C3-O4-C5-O6 -4°; O4-C5-C7-C8 153°; C5-C7-C8-Cl9 -71°, 0.00
- 2: C1-C2-C3-O4 2°; C2-C3-O4-C5 170°; C3-O4-C5-O6 -9°; O4-C5-C7-C8 -82°; C5-C7-C8-Cl9 179°, 0.19
- 3: C1-C2-C3-O4 -128°; C2-C3-O4-C5 176°; C3-O4-C5-O6 -7°; O4-C5-C7-C8 -90°; C5-C7-C8-Cl9 179°, 0.48
- 4: C1-C2-C3-O4 -128°; C2-C3-O4-C5 175°; C3-O4-C5-O6 -2°; O4-C5-C7-C8 43°; C5-C7-C8-Cl9 62°, 0.52
- 5: C1-C2-C3-O4 -1°; C2-C3-O4-C5 172°; C3-O4-C5-O6 -3°; O4-C5-C7-C8 -149°; C5-C7-C8-Cl9 70°, 0.55

C=C(F)c1ccc(Oc2nncc3ccccc23)c2cnccc12

- 1: C1-C2-C4-C5 -49°; C6-C7-O8-C9 98°; C7-O8-C9-N10 -4°, 0.00
- 2: C1-C2-C4-C5 -47°; C6-C7-O8-C9 -101°; C7-O8-C9-N10 6°, 0.16
- 3: C1-C2-C4-C5 138°; C6-C7-O8-C9 98°; C7-O8-C9-N10 -3°, 0.57

N#CCC[C@H](CN)C1CCC1

- 1: C2-C3-C4-C5 175°; C3-C4-C5-C6 53°; C4-C5-C6-N7 50°; C5-C6-N7-H19 63°; C4-C5-C8-C9 -62°, 0.00
- 2: C2-C3-C4-C5 -77°; C3-C4-C5-C6 64°; C4-C5-C6-N7 56°; C5-C6-N7-H19 -89°; C4-C5-C8-C9 -164°, 0.00
- 3: C2-C3-C4-C5 75°; C3-C4-C5-C6 67°; C4-C5-C6-N7 -72°; C5-C6-N7-H19 175°; C4-C5-C8-C9 -63°, 0.44
- 4: C2-C3-C4-C5 80°; C3-C4-C5-C6 -53°; C4-C5-C6-N7 79°; C5-C6-N7-H19 -156°; C4-C5-C8-C9 -62°, 0.75
- 5: C2-C3-C4-C5 176°; C3-C4-C5-C6 -167°; C4-C5-C6-N7 -63°; C5-C6-N7-H19 75°; C4-C5-C8-C9 -73°, 0.90

N#CO/N=C(/C=N/O)c1nnc(C(=O)O)s1

- 1: C2-O3-N4-C5 178°; N4-C5-C6-N7 179°; C6-N7-O8-H18 -179°; N4-C5-C9-N10 67°; N11-C12-C13-O14 179°; hydrogen bond O15-H···N11 2.14 Å, 0.00
- 2: C2-O3-N4-C5 177°; N4-C5-C6-N7 -38°; C6-N7-O8-H18 178°; N4-C5-C9-N10 -178°; N11-C12-C13-O14 -180°; hydrogen bond O15-H···N11 2.14 Å, 0.51
- 3: C2-O3-N4-C5 -178°; N4-C5-C6-N7 -176°; C6-N7-O8-H18 179°; N4-C5-C9-N10 -91°; N11-C12-C13-O14 -179°, 1.49
- 4: C2-O3-N4-C5 177°; N4-C5-C6-N7 -37°; C6-N7-O8-H18 178°; N4-C5-C9-N10 -177°; N11-C12-C13-O14 179°, 1.58

N#CO/N=C(/C=N\O)c1nnc(C(=O)O)s1

- 1: C2-O3-N4-C5 -180°; N4-C5-C6-N7 -111°; C6-N7-O8-H18 -179°; N4-C5-C9-N10 -167°; N11-C12-C13-O14 180°; hydrogen bond O15-H···N11 2.14 Å, 0.00
- 2: C2-O3-N4-C5 180°; N4-C5-C6-N7 -111°; C6-N7-O8-H18 -178°; N4-C5-C9-N10 -167°; N11-C12-C13-O14 179°, 1.22

F/C=C/c1cccc([C@H]2CO2)c1

- 1: C2-C3-C4-C5 164°; C7-C8-C9-C10 127°, 0.00
- 2: C2-C3-C4-C5 12°; C7-C8-C9-C10 129°, 0.22
- 3: C2-C3-C4-C5 161°; C7-C8-C9-C10 -48°, 0.25
- 4: C2-C3-C4-C5 10°; C7-C8-C9-C10 -50°, 0.29